Geometry, calculated (gas phase, Å, at the energy minimum)

27
C12H12O3
H 1.021 -0.543 -2.643
C -1.024 2.531 1.852
O 1.436 -1.274 0.525
C -0.764 1.285 1.293
H -2.443 4.130 2.056
O 4.671 -3.319 -0.998
H -1.240 -0.084 -2.226
H -2.360 -1.187 -0.369
H 2.704 -2.282 -2.238
C -1.420 -0.688 -0.129
H 3.491 -0.882 -1.568
C -3.200 2.541 0.828
H 0.180 0.789 1.475
H -4.151 3.022 0.649
C 3.820 -2.660 -0.468
C -1.723 0.654 0.500
C 0.640 -0.726 -1.646
C -2.241 3.163 1.619
C -0.659 -0.486 -1.403
C -2.940 1.292 0.272
C 2.906 -1.768 -1.300
H -3.692 0.806 -0.337
H 2.855 -2.108 1.052
C 1.617 -1.264 -0.686
H -0.861 -1.308 0.564
H -0.277 3.007 2.472
O 3.653 -2.638 0.853

Structure: O=C(O)CC(=O)/C=C\Cc1ccccc1

23
C6H12N3OP
H -2.025 -2.391 0.612
C -2.941 0.711 -1.862
C 0.543 0.253 -0.187
C 2.742 0.222 0.611
O 1.681 -0.541 0.068
H 4.232 -1.169 -0.057
H 3.617 -1.485 1.568
H -4.478 2.187 -1.797
H 4.741 -0.148 1.294
C 3.906 -0.702 0.870
C -1.175 -1.726 0.759
P -0.784 -0.870 -0.815
C -2.108 0.371 -0.824
H 0.754 1.013 -0.950
H 0.206 0.764 0.722
H 2.410 0.703 1.538
N -3.425 1.944 -0.076
N -3.731 1.679 -1.357
H -0.310 -2.326 1.039
N -2.446 1.158 0.251
H -3.024 0.350 -2.870
H -1.402 -1.015 1.552
H 3.020 1.015 -0.092

Structure: CCOC[P@@](C)c1c[nH]nn1

26
C12H10BrF3
H 0.333 2.369 -0.856
H -2.100 2.799 -0.937
C -0.360 1.609 -0.520
F -4.764 0.464 0.740
H 2.136 1.066 -0.210
H 1.231 -1.671 -1.122
C 2.061 -0.977 -0.988
C -4.090 1.130 -0.203
C -1.727 1.855 -0.567
H -0.404 -1.501 0.809
H 3.528 -1.906 1.964
H 4.196 -1.306 -0.615
C -0.774 -0.564 0.411
C -2.614 0.885 -0.120
Br 1.643 0.358 2.938
H 2.318 -0.573 -1.964
H 3.238 -2.775 -0.528
C 0.132 0.400 -0.036
H -2.833 -1.074 0.730
C 2.130 -0.426 1.304
C 3.003 -1.420 1.157
C -2.139 -0.328 0.371
C 1.611 0.128 -0.002
C 3.229 -1.709 -0.303
F -4.391 2.426 -0.069
F -4.592 0.738 -1.385

Structure: FC(F)(F)c1ccc([C@@H]2CCC=C2Br)cc1

14
C3H5N5O
C -1.626 -0.476 0.152
N 2.701 0.371 -0.740
H -3.209 -1.237 -0.821
O 2.703 1.105 0.452
N -0.712 -0.727 -0.760
N -2.898 -0.987 0.101
H 3.609 1.417 0.495
H 0.740 1.103 1.499
C 1.563 -0.145 -0.987
N -1.212 0.294 1.204
H -3.564 -0.445 0.624
N 0.388 -0.070 -0.251
H 1.470 -0.729 -1.888
C 0.046 0.527 0.920

Structure: Nc1ncn(/C=N\O)n1

30
C9H17O3P
H 2.610 0.272 0.463
C 1.336 0.365 -1.987
O 0.425 0.229 -0.880
H -3.342 0.827 -0.862
H 1.507 1.426 -2.169
C -0.748 0.830 -1.059
C -2.793 1.221 -0.006
H -2.695 2.298 -0.143
C 3.712 -1.501 -0.190
O -1.484 0.624 0.037
C -3.520 -0.939 1.628
H -3.926 -1.292 2.575
H -1.524 0.927 2.612
H -4.085 -1.412 0.825
H -2.474 -1.230 1.553
H 3.300 -0.243 -2.466
H -2.852 1.156 3.770
C -2.487 1.408 2.775
O -1.089 1.449 -2.032
C 3.331 -0.008 -0.304
C 2.609 -0.349 -1.627
H 0.872 -0.063 -2.875
H -2.362 2.489 2.728
H 4.681 -1.695 -0.648
P -3.733 0.881 1.536
H 1.634 -2.023 -0.629
H 2.718 -2.595 -1.916
H 3.685 -1.958 0.795
C 2.559 -1.823 -1.167
H 4.132 0.727 -0.336

Structure: CP(C)COC(=O)OCC1CCC1

14
C3H6O4S
H 0.690 0.459 1.569
O 1.956 0.270 -0.092
O -0.142 1.104 -0.182
C 0.673 0.215 0.504
H 0.347 2.488 -1.614
C -1.418 -1.302 1.122
H 0.537 0.739 -2.097
O -0.194 -1.645 -1.189
H -1.217 -1.076 2.169
S 0.133 -1.539 0.247
H -1.967 -0.499 0.637
C 0.629 1.485 -1.310
H -1.961 -2.240 1.044
O 1.935 1.540 -0.808

Structure: C[S@@](=O)[C@@H]1OCOO1